Isomers of C4H2F3N3O3 (calculated, gas phase, 298.15 K, machine-learned potential, ±0.6 kcal/mol):

isomer: ΔH relative to the lowest isomer listed (kcal/mol)
O=[N+]([O-])c1cc(OC(F)(F)F)[nH]n1: 64.3
O=C(O)c1nn[nH]c1OC(F)(F)F: 0.0